Isomers of C5H10O2Si (calculated, isolated molecules, 298.15 K, machine-learned potential, ±0.8 kJ/mol):

{"isomer": "C#C[C@H](O)[C@@H](O)C[SiH3]", "relative_enthalpy_kj_per_mol": 0.0}
{"isomer": "C#C[C@H](O)[C@H](O)C[SiH3]", "relative_enthalpy_kj_per_mol": 0.5}